## Conformers, computed (gas phase, atoms numbered as in the SMILES, hydrogens last, ±0.1 kcal/mol)

### CNc1nonc1N(C)C

conformer	shape	ΔE (kcal/mol)
1	C1-N2-C3-N4 12°; N6-C7-N8-C9 -8°	0.00
2	C1-N2-C3-N4 -121°; N6-C7-N8-C9 -128°	1.46

### CNc1nonc1NC(N)=O

conformer	shape	ΔE (kcal/mol)
1	C1-N2-C3-N4 -10°; N6-C7-N8-C9 143°; C7-N8-C9-N10 -171°; N8-C9-N10-H17 -26°; hydrogen bond N2-H···O11 1.97 Å	0.00
2	C1-N2-C3-N4 -11°; N6-C7-N8-C9 143°; C7-N8-C9-N10 -173°; N8-C9-N10-H17 170°; hydrogen bond N2-H···O11 1.95 Å	0.37
3	C1-N2-C3-N4 6°; N6-C7-N8-C9 -4°; C7-N8-C9-N10 -8°; N8-C9-N10-H17 176°; hydrogen bond N10-H···N6 2.02 Å	0.83
4	C1-N2-C3-N4 111°; N6-C7-N8-C9 -2°; C7-N8-C9-N10 -7°; N8-C9-N10-H17 177°; hydrogen bond N10-H···N6 2.02 Å	2.41
5	C1-N2-C3-N4 -121°; N6-C7-N8-C9 -123°; C7-N8-C9-N10 -22°; N8-C9-N10-H17 -172°	4.17

### CNc1nsc(C(F)F)n1

conformer	shape	ΔE (kcal/mol)
1	C1-N2-C3-N4 -13°; S5-C6-C7-F8 58°	0.00
2	C1-N2-C3-N4 -162°; S5-C6-C7-F8 -55°	1.23